# Computed conformers (isolated molecules, atoms numbered as in the SMILES, hydrogens last, machine-learned potential, ±0.4 kJ/mol)

## CO[C@H](NC(=O)c1ccccc1)C(=O)O

| conformer | shape | ΔE (kJ/mol) |
| --- | --- | --- |
| 1 | C1-O2-C3-N4 -70°; O2-C3-N4-C5 102°; C3-N4-C5-O6 -16°; N4-C5-C7-C8 152°; O2-C3-C13-O14 153°; hydrogen bond O15-H···O2 1.93 Å | 0.0 |
| 2 | C1-O2-C3-N4 -72°; O2-C3-N4-C5 104°; C3-N4-C5-O6 -6°; N4-C5-C7-C8 20°; O2-C3-C13-O14 109° | 2.0 |
| 3 | C1-O2-C3-N4 -167°; O2-C3-N4-C5 158°; C3-N4-C5-O6 9°; N4-C5-C7-C8 24°; O2-C3-C13-O14 2°; hydrogen bond O15-H···O6 1.73 Å | 4.6 |
| 4 | C1-O2-C3-N4 -65°; O2-C3-N4-C5 -53°; C3-N4-C5-O6 -9°; N4-C5-C7-C8 155°; O2-C3-C13-O14 -121°; hydrogen bond O15-H···O6 1.73 Å | 12.6 |

## CCC[C@H](CN)[Si](C)(C)C

| conformer | shape | ΔE (kJ/mol) |
| --- | --- | --- |
| 1 | C1-C2-C3-C4 -175°; C2-C3-C4-C5 -59°; C3-C4-C5-N6 -67°; C4-C5-N6-H21 67°; C3-C4-Si7-C8 -77° | 0.0 |
| 2 | C1-C2-C3-C4 178°; C2-C3-C4-C5 63°; C3-C4-C5-N6 173°; C4-C5-N6-H21 179°; C3-C4-Si7-C8 -29° | 1.3 |
| 3 | C1-C2-C3-C4 -173°; C2-C3-C4-C5 -58°; C3-C4-C5-N6 -177°; C4-C5-N6-H21 180°; C3-C4-Si7-C8 -34° | 2.5 |
| 4 | C1-C2-C3-C4 -58°; C2-C3-C4-C5 -56°; C3-C4-C5-N6 -59°; C4-C5-N6-H21 173°; C3-C4-Si7-C8 48° | 5.9 |
| 5 | C1-C2-C3-C4 174°; C2-C3-C4-C5 -175°; C3-C4-C5-N6 59°; C4-C5-N6-H21 -61°; C3-C4-Si7-C8 159° | 6.0 |